**Heats of reaction, computed (gas phase, 298.15 K, ±0.04 eV)**

reaction: ΔH (eV), ΔG (eV)
COc1cccc(C(=O)OCC=O)c1 + [H][H] = COc1cccc(C(=O)OCCO)c1: -0.889, -0.504
COc1cccc(C(=O)OCCN)c1 + ClCl = COc1cc(C(=O)OCCN)ccc1Cl + Cl: -1.198, -1.174
COc1cccc(C(=O)OCNC(C)=O)c1 + C = CC(=O)NCOC=O + COc1cccc(C)c1: 0.482, 0.321
COc1cccc(C(=O)OCOC(C)=O)c1 + O[N+](=O)[O-] = COc1cc(C(=O)OCOC(C)=O)cc([N+](=O)[O-])c1 + O: -1.257, -1.190